**Calculated proton affinities (gas phase, 298.15 K, from a machine-learned potential, ±0.6 kcal/mol)**

NS(=O)(=O)C1CSCN1

| ion formed | atom | proton affinity (kcal/mol) |
| --- | --- | --- |
| NS(=O)(=O)C1CSC[NH2+]1 | N | 211.4 |
| NS(=O)(=O)C1C[SH+]CN1 | S | 200.1 |
| NS(=O)(=[OH+])C1CSCN1 | O | 197.4 |

NS(=O)(=O)C1Cc2ncoc2S1

| ion formed | atom | proton affinity (kcal/mol) |
| --- | --- | --- |
| NS(=O)(=O)C1Cc2[nH+]coc2S1 | N | 211.9 |
| NS(=O)(=[OH+])C1Cc2ncoc2S1 | O | 189.4 |
| NS(=O)(=O)C1Cc2ncoc2[SH+]1 | S | 186.2 |

NS(=O)(=O)C1Cc2nonc2CC1F

| ion formed | atom | proton affinity (kcal/mol) |
| --- | --- | --- |
| NS(=O)(=O)C1Cc2no[nH+]c2CC1F | N | 198.9 |
| NS(=O)(=O)C1Cc2[nH+]onc2CC1F | N | 198.3 |
| NS(=O)(=[OH+])C1Cc2nonc2CC1F | O | 185.4 |

NS(=O)(=O)C1NCCS1

| ion formed | atom | proton affinity (kcal/mol) |
| --- | --- | --- |
| NS(=O)(=O)C1[NH2+]CCS1 | N | 212.8 |
| NS(=O)(=O)C1NCC[SH+]1 | S | 196.9 |
| NS(=O)(=[OH+])C1NCCS1 | O | 196.6 |

NS(=O)(=O)C1NCNC2CNCCCCC21

| ion formed | atom | proton affinity (kcal/mol) |
| --- | --- | --- |
| NS(=O)(=O)C1NCNC2C[NH2+]CCCCC21 | N | 231.9 |
| NS(=O)(=O)C1NC[NH2+]C2CNCCCCC21 | N | 229.6 |
| NS(=O)(=O)C1[NH2+]CNC2CNCCCCC21 | N | 225.7 |

NS(=O)(=O)C1OCC(Nc2ccc3ccccc3c2)O1

| ion formed | atom | proton affinity (kcal/mol) |
| --- | --- | --- |
| NS(=O)(=O)C1OCC([NH2+]c2ccc3ccccc3c2)O1 | N | 219.4 |
| NS(=O)(=O)C1OC(Nc2ccc3ccccc3c2)C[OH+]1 | O | 185.8 |